Heats of reaction, computed (isolated molecules, 298.15 K, ±0.9 kcal/mol)

reaction                                                                                                       type                                             ΔH (kcal/mol)  ΔG (kcal/mol)  log10 K
CC(=O)NCC(=O)Nc1cccc([N+](=O)[O-])c1 + 3 hydrogen ([H][H]) = CC(=O)NCC(=O)Nc1cccc(N)c1 + 2 water (O)           reduction of the nitro group with hydrogen       -109.6         -106.6         78.1
CC(=O)NCC(=O)Nc1cccc([N+](=O)[O-])c1 + methane (C) = ethane (CC) + O=CNCC(=O)Nc1cccc([N+](=O)[O-])c1           exchange of groups with methane                  9.8            9.3            -6.8
CC(=O)Oc1csc(S(C)(=O)=O)n1 + water (O) = acetic acid (CC(=O)O) + CS(=O)(=O)c1nc(O)cs1                          hydrolysis of the C(=O)-O bond                   -3.9           -5.4           3.9
CC(=O)Oc1csc(S(C)(=O)=O)n1 + nitric acid (O[N+](=O)[O-]) = CC(=O)Oc1nc(S(C)(=O)=O)sc1[N+](=O)[O-] + water (O)  nitration of the aromatic ring with nitric acid  -20.8          -19.2          14.0
NCNS(=O)(=O)CCc1ccccc1 + nitric acid (O[N+](=O)[O-]) = NCNS(=O)(=O)CCc1ccc([N+](=O)[O-])cc1 + water (O)        nitration of the aromatic ring with nitric acid  -27.2          -26.8          19.6
NCNS(=O)(=O)CCc1ccccc1 + methane (C) = CCS(=O)(=O)NCN + toluene (Cc1ccccc1)                                    exchange of groups with methane                  2.8            -0.9           0.7